Calculated enthalpies of homolysis (gas phase, 298.15 K, some bonds left out, machine-learned potential, ±2 kJ/mol)

NCC(N)CC=O

bond: radicals formed, enthalpy of homolysis (kJ/mol)
C-N: [NH2] + [CH2]C(N)CC=O, 365.4
C-C: [CH2]N + N[CH]CC=O, 320.9
C-N: NC[CH]CC=O + [NH2], 371.9
C-C: N[CH]CN + [CH2]C=O, 320.0
C-C: [CH2]C(N)CN + [CH]=O, 356.3
N-H: [NH]CC(N)CC=O + [H], 420.0
C-H: N[CH]C(N)CC=O + [H], 390.1
C-H: NC[C](N)CC=O + [H], 381.5
N-H: [NH]C(CN)CC=O + [H], 425.7
C-H: NCC(N)[CH]C=O + [H], 386.0
C-H: NCC(N)C[C]=O + [H], 378.0

NCCC(N)CC=O

C-N: [NH2] + [CH2]CC(N)CC=O, 353.5
C-C: [CH2]N + [CH2]C(N)CC=O, 342.7
C-C: [CH2]CN + N[CH]CC=O, 343.4
C-N: NCC[CH]CC=O + [NH2], 358.2
C-C: N[CH]CCN + [CH2]C=O, 320.3
C-C: [CH2]C(N)CCN + [CH]=O, 352.0
N-H: [NH]CCC(N)CC=O + [H], 420.1
C-H: N[CH]CC(N)CC=O + [H], 380.6
C-H: NC[CH]C(N)CC=O + [H], 418.2
C-H: NCC[C](N)CC=O + [H], 376.7
N-H: [NH]C(CC=O)CCN + [H], 418.2
C-H: NCCC(N)[CH]C=O + [H], 383.8
C-H: NCCC(N)C[C]=O + [H], 371.0

Nc1ccc(CC(CC=O)C2CCC2)cc1

C-N: [NH2] + O=CCC(Cc1cc[c]cc1)C1CCC1, 434.8
C-C: Nc1cc[c]cc1 + [CH2]C(CC=O)C1CCC1, 436.7
C-C: [CH2]c1ccc(N)cc1 + O=CC[CH]C1CCC1, 316.4
C-C: Nc1ccc(C[CH]C2CCC2)cc1 + [CH2]C=O, 342.6
C-C: [CH2]C(Cc1ccc(N)cc1)C1CCC1 + [CH]=O, 352.0
C-C: Nc1ccc(C[CH]CC=O)cc1 + [CH]1CCC1, 374.8
N-H: [NH]c1ccc(CC(CC=O)C2CCC2)cc1 + [H], 376.6
C-H: Nc1[c]cc(CC(CC=O)C2CCC2)cc1 + [H], 470.9
C-H: Nc1c[c]c(CC(CC=O)C2CCC2)cc1 + [H], 470.4
C-H: Nc1ccc([CH]C(CC=O)C2CCC2)cc1 + [H], 369.7
C-H: Nc1ccc(C[C](CC=O)C2CCC2)cc1 + [H], 403.8
C-H: Nc1ccc(CC([CH]C=O)C2CCC2)cc1 + [H], 378.0
C-H: Nc1ccc(CC(C[C]=O)C2CCC2)cc1 + [H], 372.2
C-H: Nc1ccc(CC(CC=O)[C]2CCC2)cc1 + [H], 414.2
C-H: Nc1ccc(CC(CC=O)C2[CH]CC2)cc1 + [H], 420.6
C-H: Nc1ccc(CC(CC=O)C2C[CH]C2)cc1 + [H], 418.7

Nc1ccc(CC(Cl)CC=O)cc1

C-N: [NH2] + O=CCC(Cl)Cc1cc[c]cc1, 436.3
C-C: Nc1cc[c]cc1 + [CH2]C(Cl)CC=O, 437.6
C-C: [CH2]c1ccc(N)cc1 + O=CC[CH]Cl, 320.0
C-Cl: Nc1ccc(C[CH]CC=O)cc1 + [Cl], 353.8
C-C: Nc1ccc(C[CH]Cl)cc1 + [CH2]C=O, 341.0
C-C: [CH2]C(Cl)Cc1ccc(N)cc1 + [CH]=O, 348.2
N-H: [NH]c1ccc(CC(Cl)CC=O)cc1 + [H], 379.5
C-H: Nc1[c]cc(CC(Cl)CC=O)cc1 + [H], 473.3
C-H: Nc1c[c]c(CC(Cl)CC=O)cc1 + [H], 469.7
C-H: Nc1ccc([CH]C(Cl)CC=O)cc1 + [H], 369.8
C-H: Nc1ccc(C[C](Cl)CC=O)cc1 + [H], 400.4
C-H: Nc1ccc(CC(Cl)[CH]C=O)cc1 + [H], 385.0
C-H: Nc1ccc(CC(Cl)C[C]=O)cc1 + [H], 374.5

O=CCC(CC(F)(F)F)c1ccc([N+](=O)[O-])cc1

C-C: [CH]=O + [CH2]C(CC(F)(F)F)c1ccc([N+](=O)[O-])cc1, 350.3
C-C: [CH2]C=O + O=[N+]([O-])c1ccc([CH]CC(F)(F)F)cc1, 288.4
C-C: O=CC[CH]c1ccc([N+](=O)[O-])cc1 + [CH2]C(F)(F)F, 324.7
C-C: [CH2]C(CC=O)c1ccc([N+](=O)[O-])cc1 + F[C](F)F, 416.2
C-F: O=CCC(C[C](F)F)c1ccc([N+](=O)[O-])cc1 + [F], 530.5
C-C: O=CC[CH]CC(F)(F)F + O=[N+]([O-])c1cc[c]cc1, 422.2
C-H: O=[C]CC(CC(F)(F)F)c1ccc([N+](=O)[O-])cc1 + [H], 375.9
C-H: O=C[CH]C(CC(F)(F)F)c1ccc([N+](=O)[O-])cc1 + [H], 384.8
C-H: O=CC[C](CC(F)(F)F)c1ccc([N+](=O)[O-])cc1 + [H], 365.7
C-H: O=CCC([CH]C(F)(F)F)c1ccc([N+](=O)[O-])cc1 + [H], 426.8
C-H: O=CCC(CC(F)(F)F)c1[c]cc([N+](=O)[O-])cc1 + [H], 470.9
C-H: O=CCC(CC(F)(F)F)c1c[c]c([N+](=O)[O-])cc1 + [H], 483.5

O=CCC(CC1CC1)C(F)F

C-C: [CH]=O + [CH2]C(CC1CC1)C(F)F, 350.4
C-C: [CH2]C=O + FC(F)[CH]CC1CC1, 348.4
C-C: O=CC[CH]C(F)F + [CH2]C1CC1, 364.7
C-C: [CH2]C(CC=O)C(F)F + [CH]1CC1, 413.2
C-C: O=CC[CH]CC1CC1 + F[CH]F, 395.6
C-F: O=CCC([CH]F)CC1CC1 + [F], 511.6
C-H: O=[C]CC(CC1CC1)C(F)F + [H], 375.1
C-H: O=C[CH]C(CC1CC1)C(F)F + [H], 384.6
C-H: O=CC[C](CC1CC1)C(F)F + [H], 412.6
C-H: O=CCC([CH]C1CC1)C(F)F + [H], 404.7
C-H: O=CCC(C[C]1CC1)C(F)F + [H], 441.6
C-H: O=CCC(CC1[CH]C1)C(F)F + [H], 455.0
C-H: O=CCC(CC1CC1)[C](F)F + [H], 422.7